Conformers, computed (gas phase, atoms numbered as in the SMILES, hydrogens last, from a machine-learned potential, ±0.4 kJ/mol)

**CC(=O)/C=C/OCc1ccc(C#N)cc1**

conformer,shape,relative energy (kJ/mol)
1,C1-C2-C4-C5 -179°; C4-C5-O6-C7 2°; C5-O6-C7-C8 -74°; O6-C7-C8-C9 155°,0.0
2,C1-C2-C4-C5 0°; C4-C5-O6-C7 1°; C5-O6-C7-C8 -74°; O6-C7-C8-C9 -36°,0.6
3,C1-C2-C4-C5 180°; C4-C5-O6-C7 0°; C5-O6-C7-C8 179°; O6-C7-C8-C9 -54°,1.4
4,C1-C2-C4-C5 1°; C4-C5-O6-C7 0°; C5-O6-C7-C8 180°; O6-C7-C8-C9 -90°,1.4

**CC(=O)/C=C\OCc1ccc(C#N)cc1**

conformer,shape,relative energy (kJ/mol)
1,C1-C2-C4-C5 0°; C4-C5-O6-C7 -176°; C5-O6-C7-C8 72°; O6-C7-C8-C9 23°,0.0
2,C1-C2-C4-C5 -1°; C4-C5-O6-C7 173°; C5-O6-C7-C8 -71°; O6-C7-C8-C9 152°,0.0
3,C1-C2-C4-C5 0°; C4-C5-O6-C7 -178°; C5-O6-C7-C8 69°; O6-C7-C8-C9 -147°,0.2
4,C1-C2-C4-C5 1°; C4-C5-O6-C7 -179°; C5-O6-C7-C8 -180°; O6-C7-C8-C9 -74°,3.1

**O=C([C@H]1CCOC1)[C@H]1COC[C@H]1COc1ccncc1**

conformer,shape,relative energy (kJ/mol)
1,O1-C2-C3-C4 -11°; O1-C2-C8-C9 -42°; C11-C12-C13-O14 -177°; C12-C13-O14-C15 -173°; C13-O14-C15-C16 179°,0.0
2,O1-C2-C3-C4 -13°; O1-C2-C8-C9 -45°; C11-C12-C13-O14 -178°; C12-C13-O14-C15 -174°; C13-O14-C15-C16 1°,3.5
3,O1-C2-C3-C4 -33°; O1-C2-C8-C9 -14°; C11-C12-C13-O14 -69°; C12-C13-O14-C15 179°; C13-O14-C15-C16 -2°,7.9
4,O1-C2-C3-C4 112°; O1-C2-C8-C9 -48°; C11-C12-C13-O14 -67°; C12-C13-O14-C15 179°; C13-O14-C15-C16 180°,8.4
5,O1-C2-C3-C4 -118°; O1-C2-C8-C9 -39°; C11-C12-C13-O14 -67°; C12-C13-O14-C15 179°; C13-O14-C15-C16 -180°,10.5

**O=C([C@H]1CCOC1)[C@@H]1COC[C@H]1COc1ccncc1**

conformer,shape,relative energy (kJ/mol)
1,O1-C2-C3-C4 -117°; O1-C2-C8-C9 23°; C11-C12-C13-O14 175°; C12-C13-O14-C15 -177°; C13-O14-C15-C16 -1°,0.0
2,O1-C2-C3-C4 109°; O1-C2-C8-C9 65°; C11-C12-C13-O14 65°; C12-C13-O14-C15 171°; C13-O14-C15-C16 -174°,1.1
3,O1-C2-C3-C4 -53°; O1-C2-C8-C9 13°; C11-C12-C13-O14 176°; C12-C13-O14-C15 -178°; C13-O14-C15-C16 0°,3.6
4,O1-C2-C3-C4 2°; O1-C2-C8-C9 125°; C11-C12-C13-O14 -59°; C12-C13-O14-C15 -179°; C13-O14-C15-C16 -180°,8.6
5,O1-C2-C3-C4 1°; O1-C2-C8-C9 120°; C11-C12-C13-O14 -63°; C12-C13-O14-C15 -80°; C13-O14-C15-C16 -1°,9.7

**CO[C@](O)(CBr)c1cccs1**

conformer,shape,relative energy (kJ/mol)
1,C1-O2-C3-O4 -55°; O2-C3-O4-H15 -71°; O2-C3-C5-Br6 68°; O2-C3-C7-C8 41°,0.0
2,C1-O2-C3-O4 64°; O2-C3-O4-H15 71°; O2-C3-C5-Br6 -54°; O2-C3-C7-C8 -164°,9.4
3,C1-O2-C3-O4 -58°; O2-C3-O4-H15 -68°; O2-C3-C5-Br6 178°; O2-C3-C7-C8 -135°,10.6
4,C1-O2-C3-O4 59°; O2-C3-O4-H15 70°; O2-C3-C5-Br6 -175°; O2-C3-C7-C8 -151°,15.6
5,C1-O2-C3-O4 178°; O2-C3-O4-H15 -55°; O2-C3-C5-Br6 56°; O2-C3-C7-C8 123°,17.3

**Fc1ccc([P@H]CBr)cc1**

conformer,shape,relative energy (kJ/mol)
1,C4-C5-P6-C7 86°; C5-P6-C7-Br8 -54°,0.0
2,C4-C5-P6-C7 -107°; C5-P6-C7-Br8 -170°,4.0